## Conformers (calculated, gas phase, atoms numbered as in the SMILES, hydrogens last, ±0.1 kcal/mol)

### COC[C@](N)(O)CC(=O)O

conformer: shape, relative energy (kcal/mol)
1: C1-O2-C3-C4 -176°; O2-C3-C4-N5 172°; C3-C4-N5-H16 -72°; C3-C4-O6-H18 -41°; C3-C4-C7-C8 172°; hydrogen bond N5-H···O9 2.17 Å; hydrogen bond O6-H···O2 2.14 Å, 0.00
2: C1-O2-C3-C4 177°; O2-C3-C4-N5 173°; C3-C4-N5-H16 -171°; C3-C4-O6-H18 -44°; C3-C4-C7-C8 -57°; hydrogen bond O6-H···O2 2.16 Å; hydrogen bond O10-H···N5 1.83 Å, 0.20
3: C1-O2-C3-C4 178°; O2-C3-C4-N5 -63°; C3-C4-N5-H16 160°; C3-C4-O6-H18 91°; C3-C4-C7-C8 177°; hydrogen bond N5-H···O9 2.13 Å, 0.45
4: C1-O2-C3-C4 178°; O2-C3-C4-N5 -176°; C3-C4-N5-H16 -176°; C3-C4-O6-H18 -80°; C3-C4-C7-C8 71°; hydrogen bond O6-H···O9 1.96 Å, 0.74
5: C1-O2-C3-C4 -178°; O2-C3-C4-N5 170°; C3-C4-N5-H16 171°; C3-C4-O6-H18 -37°; C3-C4-C7-C8 178°; hydrogen bond O6-H···O2 2.07 Å; hydrogen bond O10-H···O6 1.78 Å, 0.75

### COC[C@](N)(O)CC1CC1

1: C1-O2-C3-C4 179°; O2-C3-C4-N5 65°; C3-C4-N5-H16 -56°; C3-C4-O6-H18 47°; C3-C4-C7-C8 180°; hydrogen bond O6-H···O2 2.22 Å, 0.00
2: C1-O2-C3-C4 -179°; O2-C3-C4-N5 174°; C3-C4-N5-H16 -66°; C3-C4-O6-H18 -45°; C3-C4-C7-C8 -57°; hydrogen bond O6-H···O2 2.19 Å, 0.17
3: C1-O2-C3-C4 -177°; O2-C3-C4-N5 171°; C3-C4-N5-H16 -70°; C3-C4-O6-H18 -42°; C3-C4-C7-C8 180°; hydrogen bond O6-H···O2 2.15 Å, 0.29
4: C1-O2-C3-C4 176°; O2-C3-C4-N5 65°; C3-C4-N5-H16 -170°; C3-C4-O6-H18 47°; C3-C4-C7-C8 -170°; hydrogen bond O6-H···O2 2.22 Å, 0.81
5: C1-O2-C3-C4 -179°; O2-C3-C4-N5 -63°; C3-C4-N5-H16 164°; C3-C4-O6-H18 82°; C3-C4-C7-C8 59°, 0.86

### COC[C@](N)(O)CS

1: C1-O2-C3-C4 180°; O2-C3-C4-N5 -61°; C3-C4-N5-H14 42°; C3-C4-O6-H16 89°; C3-C4-C7-S8 -176°, 0.00
2: C1-O2-C3-C4 177°; O2-C3-C4-N5 66°; C3-C4-N5-H14 -52°; C3-C4-O6-H16 43°; C3-C4-C7-S8 61°; hydrogen bond O6-H···O2 2.20 Å, 0.33
3: C1-O2-C3-C4 177°; O2-C3-C4-N5 -57°; C3-C4-N5-H14 -70°; C3-C4-O6-H16 -164°; C3-C4-C7-S8 169°, 0.50
4: C1-O2-C3-C4 -178°; O2-C3-C4-N5 -61°; C3-C4-N5-H14 44°; C3-C4-O6-H16 82°; C3-C4-C7-S8 60°, 1.16
5: C1-O2-C3-C4 83°; O2-C3-C4-N5 -78°; C3-C4-N5-H14 -175°; C3-C4-O6-H16 -74°; C3-C4-C7-S8 64°, 2.02